# Computed electron affinities of radicals (isolated molecules, 298.15 K, machine-learned potential, ±0.02 eV)

radical                          anion                             electron affinity (eV)
N#C[CH]C=CCOc1ccccc1             N#C[CH-]C=CCOc1ccccc1             2.014
CC(=O)OCNC(=O)N[CH]S(C)(=O)=O    CC(=O)OCNC(=O)N[CH-]S(C)(=O)=O    2.355
[CH2]S(=O)C(O)(C#N)C[Si](C)(C)C  [CH2-]S(=O)C(O)(C#N)C[Si](C)(C)C  2.574
[CH2]C(=O)OCNC(=O)NCS(C)(=O)=O   [CH2-]C(=O)OCNC(=O)NCS(C)(=O)=O   2.587
[CH2]S(=O)(=O)CNC(=O)NCOC(C)=O   [CH2-]S(=O)(=O)CNC(=O)NCOC(C)=O   2.724
CP(C)OC1=NN=C[N]1                CP(C)Oc1nnc[n-]1                  3.144
CC(C)(C)c1nc(C([O])=O)c[nH]1     CC(C)(C)c1nc(C(=O)[O-])c[nH]1     3.254
CC(C)(C)C1=NC(C(=O)O)=C[N]1      CC(C)(C)c1nc(C(=O)O)c[n-]1        3.468
CC(=O)OC[N]C(=O)NCS(C)(=O)=O     CC(=O)OC[N-]C(=O)NCS(C)(=O)=O     3.546
CC(=O)OCNC(=O)[N]CS(C)(=O)=O     CC(=O)OCNC(=O)[N-]CS(C)(=O)=O     3.603